Computed positions (Å) and forces (eV/Å, ±0.009), a distorted molecule. Atoms in the order of the SMILES, hydrogens last

CC[C@@](N)(O)COC(C)=O

Energy above the relaxed shape: 0.181 eV

atom x y z Fx Fy Fz
C1 -0.462 2.328 1.595 -0.013 0.021 0.013
C2 0.019 0.962 2.058 0.028 -0.067 0.035
C3 -0.045 -0.133 0.993 -0.062 -0.101 -0.117
N4 0.380 -1.371 1.594 -0.020 -2.168 -1.985
O5 -1.383 -0.266 0.512 0.010 -0.005 0.051
C6 0.900 0.191 -0.156 0.031 -0.007 0.005
O7 0.882 -0.844 -1.154 -0.001 0.018 0.008
C8 0.008 -0.683 -2.161 0.017 -0.053 -0.026
C9 0.134 -1.791 -3.162 0.033 0.014 0.032
O10 -0.766 0.240 -2.240 -0.028 0.038 -0.006
H11 -0.504 3.018 2.436 0.006 -0.008 -0.008
H12 -1.462 2.261 1.169 -0.004 -0.002 -0.003
H13 0.200 2.766 0.849 0.003 -0.001 -0.012
H14 1.041 1.016 2.436 -0.012 0.009 -0.005
H15 -0.607 0.618 2.884 0.002 0.011 -0.001
H16 0.305 -2.187 0.840 0.106 2.371 2.171
H17 -0.255 -1.605 2.347 -0.045 -0.094 -0.085
H18 -1.480 0.236 -0.303 -0.012 0.029 -0.043
H19 1.920 0.219 0.214 -0.004 -0.012 0.003
H20 0.639 1.136 -0.623 -0.006 0.008 -0.007
H21 0.020 -2.749 -2.660 -0.002 0.001 -0.005
H22 -0.621 -1.674 -3.929 -0.018 0.005 -0.017
H23 1.127 -1.765 -3.606 -0.007 -0.006 0.000

Bond to hydrogen, length, relaxed length, force on H away from its neighbour:
C1–H11 1.089 1.089 -0.011
C1–H12 1.089 1.089 0.005
C1–H13 1.089 1.089 0.010
C2–H14 1.091 1.091 -0.013
C2–H15 1.092 1.092 -0.005
N4–H16 1.114 1.012 -3.215
N4–H17 1.012 1.012 -0.013
O5–H18 0.962 0.962 0.053
C6–H19 1.085 1.085 -0.003
C6–H20 1.086 1.086 0.011
C9–H21 1.088 1.088 -0.003
C9–H22 1.083 1.083 0.025
C9–H23 1.088 1.088 -0.007